Geometry and vibrations (calculated, isolated molecules, Å, at the energy minimum):

CC(=O)O[C@@H]1CC[C@H](CF)C1, C8H13FO2

Frequencies (harmonic, cm-1): 38, 48, 72, 91, 133, 161, 195, 256, 319, 368, 388, 443, 457, 606, 620, 662, 741, 815, 848, 882, 911, 933, 934, 987, 1011, 1031, 1045, 1056, 1072, 1075, 1114, 1134, 1211, 1219, 1243, 1267, 1282, 1300, 1318, 1334, 1342, 1363, 1385, 1391, 1414, 1428, 1480, 1484, 1488, 1494, 1508, 1520, 1798, 3042, 3050, 3055, 3064, 3065, 3075, 3108, 3113, 3120, 3124, 3130, 3139, 3180
Zero-point energy: 5.578 eV
Entropy at 298.15 K (vibrations below 60 cm^-1 counted as 60): 443.9 J/(mol K)
Rotational constants (GHz): 1.826, 0.672, 0.576

24
CC(=O)O[C@@H]1CC[C@H](CF)C1
H -2.5931 0.1475 1.9187
H -1.2109 -1.3841 0.4087
F -1.7985 1.9634 2.2380
H 0.0860 0.2546 -4.2776
O 1.7444 -0.5217 -2.4907
C -1.7492 0.7440 1.5706
H 2.2412 0.2422 -0.2514
H -0.5539 -2.1511 1.8438
O 0.3363 0.4456 -1.0260
H 0.5263 1.8644 1.0440
H 0.9649 -2.0608 -0.4259
H 1.7282 -1.7164 1.1246
H -0.3406 -0.0603 2.9265
C -0.2716 0.5221 -3.2900
H 1.5884 0.8385 1.9986
H -1.2280 0.0397 -3.0972
H -0.4238 1.5969 -3.2208
C 0.7692 0.8300 1.2804
C 0.9465 -1.3953 0.4337
C -0.4075 -1.3291 1.1466
C 0.7271 0.0800 -2.2616
C 1.2161 0.0519 0.0552
H -1.8602 0.9473 0.5049
C -0.4373 0.0507 1.8468

CC(=O)O[C@@H]1CC[C@@H](P(C)C)C1, C9H17O2P

Frequencies (harmonic, cm-1): 13, 46, 50, 74, 89, 109, 157, 194, 201, 206, 233, 254, 292, 322, 340, 410, 450, 568, 611, 645, 684, 697, 729, 786, 819, 826, 868, 888, 901, 922, 936, 946, 964, 976, 998, 1028, 1057, 1072, 1086, 1091, 1161, 1206, 1226, 1280, 1285, 1303, 1309, 1315, 1323, 1330, 1345, 1364, 1389, 1415, 1466, 1468, 1476, 1480, 1481, 1482, 1488, 1491, 1507, 1795, 3020, 3022, 3024, 3033, 3047, 3063, 3065, 3099, 3109, 3110, 3117, 3122, 3124, 3125, 3127, 3140, 3180
Zero-point energy: 6.785 eV
Entropy at 298.15 K (vibrations below 60 cm^-1 counted as 60): 504.7 J/(mol K)
Rotational constants (GHz): 1.434, 0.424, 0.390

29
CC(=O)O[C@@H]1CC[C@@H](P(C)C)C1
H 0.5185 -1.6016 2.6218
P 1.6599 1.9157 -0.5662
H -0.4940 0.9212 -0.0803
H -0.1866 3.4190 0.0497
O -1.2448 -3.1163 -1.1560
H -3.5555 -1.4038 -0.0364
H 1.6306 0.8842 1.9782
C 0.3882 -1.7681 0.4607
H 1.1980 1.2336 -2.8564
H 0.7162 -2.7795 0.2340
H 1.3461 4.2901 -0.1586
C -1.7466 -2.5036 -0.2483
C -3.2168 -2.4350 0.0436
C 0.9590 2.1091 -2.2537
H -0.1008 0.6662 2.1659
C 0.7640 -0.7511 -0.6053
H 1.8217 -0.8900 -0.8478
H 0.1908 -0.8784 -1.5208
H 1.4055 2.9784 -2.7351
H 2.0395 -1.4179 1.7493
H -3.4068 -2.7665 1.0618
H -3.7534 -3.0584 -0.6622
C 0.8894 3.3811 0.2312
C 0.9755 -1.1802 1.7290
C 0.5406 0.6068 0.0820
H -0.1249 2.2372 -2.2270
O -1.0467 -1.7837 0.6464
H 1.0670 3.3517 1.3057
C 0.7662 0.3398 1.5947

CC(=O)O[C@@H]1CC[C@H](c2ccc(F)cc2)C1, C13H15FO2

Frequencies (harmonic, cm-1): 24, 38, 45, 73, 78, 109, 144, 200, 215, 239, 291, 337, 397, 409, 416, 426, 450, 531, 544, 581, 610, 644, 650, 716, 738, 752, 829, 832, 849, 857, 872, 925, 926, 937, 958, 984, 989, 999, 1027, 1036, 1050, 1071, 1073, 1110, 1113, 1162, 1179, 1202, 1233, 1241, 1264, 1280, 1293, 1301, 1315, 1325, 1341, 1344, 1353, 1380, 1392, 1414, 1453, 1480, 1483, 1488, 1492, 1506, 1552, 1643, 1659, 1797, 3047, 3049, 3060, 3064, 3071, 3113, 3120, 3126, 3127, 3139, 3177, 3178, 3181, 3212, 3215
Zero-point energy: 6.977 eV
Entropy at 298.15 K (vibrations below 60 cm^-1 counted as 60): 510.0 J/(mol K)
Rotational constants (GHz): 1.089, 0.264, 0.225

31
CC(=O)O[C@@H]1CC[C@H](c2ccc(F)cc2)C1
H 2.7621 -4.1923 -0.3591
H 2.4646 -2.9360 -1.5851
H 1.0548 -1.3024 2.7268
C -2.2057 2.2201 -0.4153
H -2.2876 2.9673 0.3633
H 2.8863 0.0279 1.3641
C 1.8337 -0.0615 1.1100
C 2.1789 -3.3126 -0.6051
H -3.8712 3.0025 -1.5574
C -0.2611 1.2138 0.8385
C -3.0987 2.2518 -1.4838
H -0.4379 2.1099 1.4357
F -3.8272 1.3150 -3.5105
H 1.3918 1.1451 -0.6330
C -0.4589 -0.0212 1.7466
C -2.9765 1.2929 -2.4688
H 1.1203 -3.5625 -0.6419
H 1.7536 2.0596 0.8223
C -1.2106 1.2497 -0.3298
H -1.2104 0.1532 2.5145
H 1.1873 0.4200 3.0840
H -1.9415 -0.4194 -3.2169
C -1.1242 0.2955 -1.3479
O 1.6911 -1.1499 0.1641
H -0.3545 -0.4649 -1.3014
C 2.4138 -2.2545 0.4321
C 0.9310 -0.3060 2.3093
H -0.7922 -0.8663 1.1432
C -2.0032 0.3096 -2.4225
C 1.2430 1.1748 0.4444
O 3.1491 -2.3591 1.3798

CC(C)(C)[C@@H]1CC[C@@H](C2CCC2)C1, C13H24

Frequencies (harmonic, cm-1): 31, 62, 69, 118, 147, 160, 213, 222, 251, 270, 283, 316, 343, 357, 373, 384, 435, 459, 503, 593, 621, 674, 746, 788, 792, 832, 860, 903, 928, 938, 941, 946, 949, 952, 958, 961, 984, 996, 1016, 1039, 1042, 1058, 1086, 1104, 1113, 1130, 1181, 1196, 1211, 1226, 1247, 1256, 1260, 1262, 1267, 1272, 1283, 1293, 1298, 1312, 1319, 1339, 1343, 1353, 1381, 1400, 1403, 1422, 1429, 1482, 1483, 1489, 1490, 1490, 1492, 1499, 1510, 1514, 1517, 1519, 1524, 3012, 3021, 3022, 3024, 3032, 3035, 3038, 3045, 3047, 3052, 3058, 3066, 3085, 3088, 3094, 3097, 3102, 3103, 3106, 3108, 3109, 3111, 3113, 3129
Zero-point energy: 9.398 eV
Entropy at 298.15 K (vibrations below 60 cm^-1 counted as 60): 485.7 J/(mol K)
Rotational constants (GHz): 1.695, 0.405, 0.379

37
CC(C)(C)[C@@H]1CC[C@@H](C2CCC2)C1
H -3.4271 -2.0975 -1.3402
C -2.2077 -2.4210 1.0308
H -1.5440 1.9762 -0.6006
H 1.0866 -0.6609 -1.2591
C -2.7154 -1.2977 -1.1308
C -1.5936 -1.8249 -0.2362
H -3.2647 -0.4842 -0.6559
H 1.9954 3.5244 0.1490
C -0.7890 1.7374 0.1520
H -2.3367 -0.9383 -2.0874
H -2.8778 -3.2448 0.7800
H 0.7235 1.9867 -1.4013
H -1.4293 -2.8075 1.6915
H 3.1484 1.4602 -1.2446
H -0.0388 -3.3336 -0.3633
H -0.8202 0.5148 1.9477
C -0.8462 -2.9323 -0.9788
C 1.7004 1.3750 0.3835
H -1.5231 -3.7525 -1.2233
C -1.2077 0.4814 0.9295
H 1.5420 0.7108 1.2378
C 3.1095 1.1292 -0.2055
H 4.4071 2.8977 0.3677
H -0.6716 2.6144 0.7897
H -0.4325 -0.0514 -1.9025
C 3.6489 2.2174 0.7483
H 0.1301 -1.2103 0.8253
C 0.1904 -0.0931 -1.0063
C -0.5930 -0.7224 0.1644
H -2.2908 0.4098 1.0141
H 4.0001 1.7827 1.6829
H 3.5326 0.1291 -0.1347
C 0.5082 1.3331 -0.5507
C 2.2050 2.7477 0.8865
H -0.4129 -2.5664 -1.9098
H -2.7829 -1.6791 1.5848
H 1.8766 3.0899 1.8659

CC(C)(C)[C@@H]1CC[C@H](C2CCC2)C1, C13H24

Frequencies (harmonic, cm-1): 22, 56, 67, 86, 129, 157, 203, 226, 254, 262, 273, 304, 335, 348, 370, 388, 412, 470, 509, 534, 579, 668, 771, 787, 792, 811, 872, 901, 913, 937, 947, 949, 954, 958, 966, 971, 986, 996, 1026, 1038, 1041, 1052, 1093, 1116, 1130, 1171, 1189, 1205, 1217, 1231, 1253, 1256, 1260, 1261, 1271, 1276, 1285, 1291, 1296, 1302, 1316, 1347, 1348, 1355, 1389, 1400, 1402, 1419, 1429, 1481, 1485, 1489, 1490, 1492, 1493, 1495, 1510, 1514, 1517, 1520, 1525, 2986, 2991, 3020, 3021, 3024, 3025, 3033, 3036, 3046, 3051, 3058, 3066, 3086, 3089, 3093, 3097, 3102, 3105, 3108, 3108, 3108, 3111, 3114, 3128
Zero-point energy: 9.388 eV
Entropy at 298.15 K (vibrations below 60 cm^-1 counted as 60): 492.5 J/(mol K)
Rotational constants (GHz): 1.834, 0.366, 0.335

37
CC(C)(C)[C@@H]1CC[C@H](C2CCC2)C1
H -2.3009 2.0425 4.1291
C -2.1518 2.5508 3.1779
C 0.5696 -0.3213 -1.1075
C -0.5392 -0.1928 -0.0600
C 0.7116 -2.8660 -1.0239
H -2.6388 2.1433 1.0829
H -2.6988 3.4908 3.1889
C -0.6377 -1.7386 -2.7767
H 1.8990 1.8428 0.9433
H -0.3240 1.9283 0.0725
H 0.8211 -3.7586 -1.6417
C -0.8709 1.2678 2.0148
C 0.6216 -1.6289 -1.9169
H 1.5694 -2.8234 -0.3525
C 1.8398 -1.5906 -2.8403
H 0.0827 2.5995 3.5922
H -1.5385 -0.1212 -0.4902
H -0.5964 -2.6324 -3.4012
C 1.8477 0.0305 -0.3164
H -0.1873 -2.9906 -0.4207
H 1.8263 -0.6935 -3.4625
C 1.3822 0.8858 0.8836
H 1.5770 0.3606 1.8213
H -3.0867 0.7721 2.1171
H 1.8464 -2.4589 -3.5009
C -0.6564 2.5871 2.7937
C -2.3827 1.5920 1.9892
H -0.5241 -1.0516 0.6189
H 2.3405 -0.8759 0.0361
H -0.4482 3.4054 2.1021
H 0.4063 0.4818 -1.8372
H -0.7367 -0.8724 -3.4337
H -0.6892 0.4164 2.6784
H 2.7702 -1.5941 -2.2724
H -1.5354 -1.8022 -2.1613
H 2.5677 0.5564 -0.9413
C -0.1355 1.0592 0.7152